Relaxed molecules, calculated positions (Å). Atoms in the order of the SMILES, hydrogens last

CCCc1cccc(CO)c1

25
CCCc1cccc(CO)c1
C -1.096 -2.240 1.260
C -1.107 -1.100 2.266
C 0.091 -0.157 2.114
C 0.098 0.564 0.795
C -0.733 1.671 0.593
C -0.767 2.318 -0.633
C 0.032 1.867 -1.682
C 0.871 0.774 -1.501
C 1.738 0.268 -2.621
O 1.554 -1.118 -2.877
C 0.893 0.132 -0.261
H -1.951 -2.900 1.402
H -1.128 -1.863 0.238
H -0.190 -2.839 1.365
H -1.108 -1.504 3.280
H -2.028 -0.521 2.158
H 0.078 0.573 2.925
H 1.014 -0.734 2.216
H -1.354 2.025 1.406
H -1.412 3.173 -0.775
H 0.005 2.370 -2.641
H 2.792 0.372 -2.364
H 1.555 0.859 -3.522
H 0.615 -1.265 -3.010
H 1.541 -0.727 -0.126

Angles: C1–C2–C3 113°, C2–C3–C4 113°, C3–C4–C5 120°, C3–C4–C11 121°, C5–C4–C11 118°, C4–C5–C6 121°, C5–C6–C7 120°, C6–C7–C8 120°, C7–C8–C9 121°, C7–C8–C11 119°, C9–C8–C11 120°, C8–C9–O10 113°, C4–C11–C8 121°

Oc1ccnc(OC(F)(F)F)n1

15
Oc1ccnc(OC(F)(F)F)n1
O -2.407 1.613 -1.376
C -1.502 1.037 -0.582
C -1.575 1.239 0.799
C -0.606 0.607 1.539
N 0.358 -0.157 0.994
C 0.302 -0.252 -0.313
O 1.235 -0.997 -0.976
C 2.211 -1.647 -0.278
F 2.950 -2.269 -1.181
F 1.723 -2.552 0.555
F 2.992 -0.820 0.399
N -0.569 0.294 -1.152
H -2.191 1.353 -2.280
H -2.345 1.850 1.238
H -0.577 0.700 2.616

Angles: O1–C2–C3 119°, O1–C2–N12 118°, C3–C2–N12 123°, C2–C3–C4 115°, C3–C4–N5 123°, C4–N5–C6 114°, N5–C6–O7 120°, N5–C6–N12 129°, O7–C6–N12 111°, C6–O7–C8 120°, O7–C8–F9 106°, O7–C8–F10 113°, O7–C8–F11 113°, F9–C8–F10 108°, F9–C8–F11 108°, F10–C8–F11 109°, C2–N12–C6 115°